## Bonds broken and formed (computed, isolated molecules, 298.15 K, bond dissociation enthalpies in kJ/mol, ±2 kJ/mol)

COP(=O)(OC)OC=CF + hydrogen chloride (Cl) -> COP(=O)(OC=CF)OCCl + hydrogen ([H][H]); broken C-H in COP(=O)(OC)OC=CF 420.2, Cl-H in hydrogen chloride (Cl) 431.1; formed C-Cl in COP(=O)(OC=CF)OCCl 347.5, H-H in hydrogen ([H][H]) 435.4; ΔH 851.3 - 782.9 = 68.4 kJ/mol